# Calculated conformers of C=C(OCC)c1c(CN)ncc2cnccc12 (isolated molecules, atoms numbered as in the SMILES, hydrogens last, from a machine-learned potential, ±0.4 kJ/mol)

conformer	shape	ΔE (kJ/mol)
1	C1-C2-O3-C4 -5°; C2-O3-C4-C5 -175°; C1-C2-C6-C7 118°; C6-C7-C8-N9 98°; C7-C8-N9-H27 61°	0.00
2	C1-C2-O3-C4 -3°; C2-O3-C4-C5 -179°; C1-C2-C6-C7 112°; C6-C7-C8-N9 -128°; C7-C8-N9-H27 65°	4.26
3	C1-C2-O3-C4 -1°; C2-O3-C4-C5 -179°; C1-C2-C6-C7 -81°; C6-C7-C8-N9 110°; C7-C8-N9-H27 -62°	5.31
4	C1-C2-O3-C4 -6°; C2-O3-C4-C5 -79°; C1-C2-C6-C7 115°; C6-C7-C8-N9 96°; C7-C8-N9-H27 -55°	5.46
5	C1-C2-O3-C4 2°; C2-O3-C4-C5 -82°; C1-C2-C6-C7 -116°; C6-C7-C8-N9 -99°; C7-C8-N9-H27 -59°	7.28